Calculated deprotonation enthalpies (gas phase, 298.15 K, ±0.02 eV)

CC(=O)C1CCC(Br)CC1N

ion formed: atom, deprotonation enthalpy (eV)
- [CH2-]C(=O)C1CCC(Br)CC1N: C, 15.499
- CC(=O)[C-]1CCC(Br)CC1N: C, 15.596
- CC(=O)C1CCC(Br)CC1[NH-]: N, 16.386

N#CC(N)(Cc1ccc([N+](=O)[O-])cc1)C1CC1

- N#CC([NH-])(Cc1ccc([N+](=O)[O-])cc1)C1CC1: N, 15.771

O=CC1CCN([N+](=O)[O-])CC1

- O=C[C-]1CCN([N+](=O)[O-])CC1: C, 15.197